**Computed oxime formation with NO by substituent (isolated molecules, 298.15 K, machine-learned potential, ±3 kJ/mol)**

substituent: molecule, product, reaction enthalpy (kJ/mol)
- formyl: CC(C)(C)C(CC=O)CC=O, CC(C)(C)C(CC=O)CC=NO + O, -53.7
- carboxy: CC(C)(C)C(CC=O)CC(=O)O, CC(C)(C)C(CC=NO)CC(=O)O + O, -53.5
- H: CC(CC=O)C(C)(C)C, CC(CC=NO)C(C)(C)C + O, -53.3
- chloromethyl: CC(C)(C)C(CC=O)CCCl, CC(C)(C)C(CC=NO)CCCl + O, -52.2
- allyl: C=CCCC(CC=O)C(C)(C)C, C=CCCC(CC=NO)C(C)(C)C + O, -50.9
- propynyl: CC#CCC(CC=O)C(C)(C)C, CC#CCC(CC=NO)C(C)(C)C + O, -48.5